Calculated positions (Å), relaxed molecules. Atoms in the order of the SMILES, hydrogens last

atom	x (Å)	y (Å)	z (Å)
C1	-1.189	2.718	0.310
N2	-1.728	1.753	1.258
C3	-3.046	2.095	1.762
C4	-1.361	0.451	1.346
N5	-0.411	-0.261	0.844
O6	0.408	0.507	-0.040
C7	1.384	-0.222	-0.639
O8	2.119	0.353	-1.396
C9	1.475	-1.687	-0.310
C10	2.592	-2.329	-1.075
C11	2.345	-2.992	-2.350
O12	2.530	-3.756	-1.150
H13	-1.611	2.577	-0.688
H14	-1.461	3.710	0.664
H15	-0.113	2.644	0.248
H16	-3.787	2.124	0.957
H17	-3.365	1.368	2.503
H18	-3.011	3.076	2.233
H19	-1.979	-0.137	2.012
H20	0.527	-2.173	-0.539
H21	1.613	-1.802	0.764
H22	3.585	-1.936	-0.895
H23	3.143	-3.077	-3.073
H24	1.336	-3.007	-2.746

Bonds of each atom but hydrogen, with their lengths:
C1: N2 1.456, H13 1.093, H14 1.088, H15 1.080
N2: C1 1.456, C3 1.452, C4 1.356
C3: N2 1.452, H16 1.095, H17 1.086, H18 1.089
C4: N2 1.356, N5 1.289, H19 1.082
N5: C4 1.289, O6 1.429
O6: N5 1.429, C7 1.358
C7: O6 1.358, O8 1.202, C9 1.504
O8: C7 1.202
C9: C7 1.504, C10 1.498, H20 1.090, H21 1.089
C10: C9 1.498, C11 1.458, O12 1.430, H22 1.083
C11: C10 1.458, O12 1.435, H23 1.080, H24 1.084
O12: C10 1.430, C11 1.435

Double bonds: C4=N5, C7=O8

SMILES: CN(C)/C=N\OC(=O)C[C@@H]1CO1


atom	x (Å)	y (Å)	z (Å)
C1	0.657	0.289	2.987
C2	0.368	-0.304	1.831
C3	-0.468	0.327	0.757
O4	0.233	0.321	-0.486
C5	1.328	1.198	-0.502
C6	2.040	1.104	-1.803
C7	1.658	0.293	-2.781
N8	2.411	0.243	-4.026
O9	1.976	-0.519	-4.879
O10	3.407	0.941	-4.151
C11	-1.801	-0.380	0.513
C12	-1.622	-1.839	0.117
C13	-2.710	-0.246	1.728
H14	0.296	1.285	3.210
H15	1.250	-0.204	3.744
H16	0.743	-1.298	1.618
H17	-0.676	1.368	1.040
H18	2.032	0.971	0.308
H19	0.995	2.233	-0.347
H20	2.916	1.722	-1.948
H21	0.812	-0.369	-2.773
H22	-2.257	0.152	-0.327
H23	-0.942	-1.942	-0.727
H24	-1.232	-2.427	0.949
H25	-2.583	-2.271	-0.164
H26	-3.693	-0.663	1.512
H27	-2.842	0.797	2.018
H28	-2.297	-0.783	2.582

Bonds of each atom but hydrogen, with their lengths:
C1: C2 1.331, H14 1.083, H15 1.081
C2: C1 1.331, C3 1.500, H16 1.084
C3: C2 1.500, O4 1.427, C11 1.528, H17 1.099
O4: C3 1.427, C5 1.403
C5: O4 1.403, C6 1.486, H18 1.097, H19 1.098
C6: C5 1.486, C7 1.327, H20 1.082
C7: C6 1.327, N8 1.456, H21 1.074
N8: C7 1.456, O9 1.224, O10 1.223
O9: N8 1.224
O10: N8 1.223
C11: C3 1.528, C12 1.522, C13 1.523, H22 1.094
C12: C11 1.522, H23 1.089, H24 1.091, H25 1.090
C13: C11 1.523, H26 1.089, H27 1.091, H28 1.090

Double bonds: C1=C2, C6=C7, N8=O9

SMILES: C=C[C@@H](OC/C=C/[N+](=O)[O-])C(C)C


atom	x (Å)	y (Å)	z (Å)
C1	1.871	-2.585	0.671
C2	0.595	-2.969	0.593
O3	-0.484	-2.234	0.222
C4	-0.220	-0.910	-0.199
O5	0.376	-0.899	-1.477
C6	-1.527	-0.209	-0.328
C7	-1.764	1.041	0.072
C8	-0.793	1.980	0.727
C9	0.052	2.742	-0.295
O10	1.026	1.925	-0.909
H11	2.599	-3.309	0.998
H12	2.220	-1.586	0.455
H13	0.293	-3.977	0.837
H14	0.436	-0.431	0.530
H15	1.221	-1.359	-1.424
H16	-2.297	-0.780	-0.831
H17	-2.747	1.448	-0.140
H18	-1.346	2.702	1.328
H19	-0.114	1.452	1.396
H20	-0.597	3.210	-1.042
H21	0.604	3.533	0.209
H22	0.597	1.211	-1.393

Bonds of each atom but hydrogen, with their lengths:
C1: C2 1.335, H11 1.078, H12 1.080
C2: C1 1.335, O3 1.357, H13 1.080
O3: C2 1.357, C4 1.414
C4: O3 1.414, O5 1.410, C6 1.489, H14 1.091
O5: C4 1.410, H15 0.964
C6: C4 1.489, C7 1.334, H16 1.083
C7: C6 1.334, C8 1.501, H17 1.085
C8: C7 1.501, C9 1.529, H18 1.090, H19 1.090
C9: C8 1.529, O10 1.412, H20 1.095, H21 1.088
O10: C9 1.412, H22 0.963

Double bonds: C1=C2, C6=C7

SMILES: C=CO[C@@H](O)/C=C\CCO


atom	x (Å)	y (Å)	z (Å)
F1	-1.251	-2.275	3.198
C2	-1.490	-1.919	1.905
F3	-2.643	-1.196	1.905
C4	-0.353	-1.095	1.375
C5	-0.553	-0.699	-0.082
C6	0.604	0.123	-0.604
C7	0.811	1.556	-0.060
C8	1.256	1.975	-1.478
C9	0.517	0.732	-2.020
H10	-1.676	-2.833	1.340
H11	-0.262	-0.212	2.010
H12	0.560	-1.682	1.488
H13	-0.669	-1.598	-0.696
H14	-1.476	-0.125	-0.181
H15	1.537	-0.438	-0.507
H16	1.505	1.705	0.765
H17	-0.151	2.004	0.196
H18	0.951	2.952	-1.843
H19	2.334	1.871	-1.596
H20	-0.518	0.971	-2.269
H21	0.964	0.181	-2.845

Bonds of each atom but hydrogen, with their lengths:
F1: C2 1.362
C2: F1 1.362, F3 1.361, C4 1.501, H10 1.091
F3: C2 1.361
C4: C2 1.501, C5 1.523, H11 1.091, H12 1.091
C5: C4 1.523, C6 1.512, H13 1.095, H14 1.091
C6: C5 1.512, C7 1.547, C9 1.544, H15 1.093
C7: C6 1.547, C8 1.544, H16 1.088, H17 1.092
C8: C7 1.544, C9 1.544, H18 1.087, H19 1.089
C9: C6 1.544, C8 1.544, H20 1.091, H21 1.088

SMILES: FC(F)CCC1CCC1


atom	x (Å)	y (Å)	z (Å)
C1	3.271	-1.332	-0.752
C2	2.202	-0.273	-0.978
C3	0.994	-0.430	-0.062
O4	1.377	-0.349	1.310
C5	-0.023	0.668	-0.319
C6	-1.440	0.509	0.256
C7	-1.446	0.505	1.784
C8	-2.092	-0.773	-0.258
C9	-2.260	1.705	-0.229
H10	3.711	-1.257	0.244
H11	4.087	-1.223	-1.465
H12	2.860	-2.336	-0.868
H13	1.851	-0.325	-2.011
H14	2.623	0.724	-0.827
H15	0.543	-1.410	-0.254
H16	2.019	-1.040	1.484
H17	0.409	1.603	0.051
H18	-0.120	0.774	-1.404
H19	-2.476	0.482	2.148
H20	-0.916	-0.355	2.185
H21	-0.966	1.401	2.176
H22	-1.585	-1.662	0.116
H23	-3.131	-0.823	0.071
H24	-2.083	-0.807	-1.350
H25	-1.825	2.641	0.122
H26	-2.301	1.737	-1.320
H27	-3.282	1.645	0.147

Bonds of each atom but hydrogen, with their lengths:
C1: C2 1.522, H10 1.091, H11 1.089, H12 1.091
C2: C1 1.522, C3 1.524, H13 1.092, H14 1.093
C3: C2 1.524, O4 1.427, C5 1.519, H15 1.096
O4: C3 1.427, H16 0.959
C5: C3 1.519, C6 1.537, H17 1.094, H18 1.094
C6: C5 1.537, C7 1.528, C8 1.527, C9 1.529
C7: C6 1.528, H19 1.093, H20 1.087, H21 1.089
C8: C6 1.527, H22 1.090, H23 1.091, H24 1.093
C9: C6 1.529, H25 1.090, H26 1.092, H27 1.091

SMILES: CC[C@@H](O)CC(C)(C)C


atom	x (Å)	y (Å)	z (Å)
O1	-1.282	0.300	-1.772
C2	-0.600	0.222	-0.803
C3	0.033	-1.048	-0.276
N4	-0.357	-2.154	-1.190
O5	-1.386	-2.751	-0.924
O6	0.381	-2.373	-2.134
O7	-0.349	1.357	-0.083
N8	0.480	1.116	1.034
C9	0.653	2.213	1.637
F10	1.404	2.204	2.715
H11	1.115	-0.976	-0.277
H12	-0.335	-1.285	0.716
H13	0.244	3.175	1.359

Bonds of each atom but hydrogen, with their lengths:
O1: C2 1.188
C2: O1 1.188, C3 1.514, O7 1.367
C3: C2 1.514, N4 1.487, H11 1.084, H12 1.084
N4: C3 1.487, O5 1.219, O6 1.218
O5: N4 1.219
O6: N4 1.218
O7: C2 1.367, N8 1.412
N8: O7 1.412, C9 1.264
C9: N8 1.264, F10 1.314, H13 1.082
F10: C9 1.314

Double bonds: O1=C2, N4=O5, N8=C9

SMILES: O=C(C[N+](=O)[O-])O/N=C/F


atom	x (Å)	y (Å)	z (Å)
C1	1.192	-1.968	1.843
C2	0.322	-1.319	0.804
O3	-0.863	-1.618	0.682
N4	0.914	-0.411	0.001
C5	0.214	0.240	-1.087
C6	-0.817	1.279	-0.646
N7	-1.188	2.094	-1.747
O8	-1.946	0.750	-0.105
F9	-0.161	2.062	0.334
H10	1.275	-3.027	1.605
H11	2.189	-1.536	1.895
H12	0.704	-1.880	2.810
H13	1.836	-0.095	0.236
H14	0.954	0.736	-1.710
H15	-0.301	-0.505	-1.690
H16	-0.499	2.813	-1.910
H17	-2.081	2.525	-1.551
H18	-1.745	-0.142	0.234

Bonds of each atom but hydrogen, with their lengths:
C1: C2 1.503, H10 1.089, H11 1.088, H12 1.087
C2: C1 1.503, O3 1.228, N4 1.349
O3: C2 1.228
N4: C2 1.349, C5 1.448, H13 1.003
C5: N4 1.448, C6 1.529, H14 1.087, H15 1.088
C6: C5 1.529, N7 1.419, O8 1.359, F9 1.416
N7: C6 1.419, H16 1.009, H17 1.011
O8: C6 1.359, H18 0.975
F9: C6 1.416

Double bond: C2=O3

SMILES: CC(=O)NC[C@@](N)(O)F


atom	x (Å)	y (Å)	z (Å)
C1	0.290	-2.706	4.051
C2	-0.275	-3.641	3.020
O3	-1.041	-4.535	3.296
C4	0.183	-3.460	1.579
N5	0.528	-2.090	1.275
C6	-0.040	-1.571	0.255
C7	0.227	-0.203	-0.146
C8	-0.374	0.342	-1.217
C9	-0.199	1.702	-1.724
C10	0.583	2.661	-1.069
C11	0.718	3.938	-1.592
C12	0.078	4.284	-2.780
C13	-0.701	3.343	-3.440
C14	-0.839	2.064	-2.913
H15	1.376	-2.662	3.963
H16	-0.073	-1.696	3.862
H17	-0.006	-3.037	5.041
H18	1.087	-4.069	1.479
H19	-0.587	-3.882	0.925
H20	-0.749	-2.139	-0.358
H21	0.933	0.344	0.464
H22	-1.062	-0.280	-1.783
H23	1.083	2.410	-0.144
H24	1.322	4.668	-1.071
H25	0.187	5.281	-3.183
H26	-1.201	3.602	-4.362
H27	-1.448	1.332	-3.427

Bonds of each atom but hydrogen, with their lengths:
C1: C2 1.502, H15 1.090, H16 1.090, H17 1.085
C2: C1 1.502, O3 1.209, C4 1.523
O3: C2 1.209
C4: C2 1.523, N5 1.445, H18 1.095, H19 1.095
N5: C4 1.445, C6 1.278
C6: N5 1.278, C7 1.450, H20 1.096
C7: C6 1.450, C8 1.344, H21 1.082
C8: C7 1.344, C9 1.462, H22 1.087
C9: C8 1.462, C10 1.400, C14 1.398
C10: C9 1.400, C11 1.387, H23 1.081
C11: C10 1.387, C12 1.393, H24 1.081
C12: C11 1.393, C13 1.388, H25 1.081
C13: C12 1.388, C14 1.390, H26 1.080
C14: C9 1.398, C13 1.390, H27 1.082

Double bonds: C2=O3, N5=C6, C7=C8
Aromatic bonds: C9:C10, C9:C14, C10:C11, C11:C12, C12:C13, C13:C14

SMILES: CC(=O)C/N=C/C=C/c1ccccc1